Computed tautomeric equilibria (gas phase, 298.15 K, from a machine-learned potential, ±1.5 kJ/mol):

tautomer A,tautomer B,ΔH (A to B) (kJ/mol),ΔG (A to B) (kJ/mol)
CC(C)(Br)C=CO,CC(C)(Br)CC=O,-30.7,-31.8
CC(C)(Br)C=[N+]([O-])O,CC(C)(Br)C[N+](=O)[O-],-65.7,-65.2
CC(C)(C#N)C=C(O)O,CC(C)(C#N)CC(=O)O,-98.6,-98.4
CC(C)(C#N)C=CO,CC(C)(C#N)CC=O,-30.8,-31.7
CC(C)(C)C(=N)O,CC(C)(C)C(N)=O,-50.9,-56.8
CC(C)(C=O)C=C(O)O,CC(C)(C=O)CC(=O)O,-90.9,-94.7
CC(C)(C=O)C=CO,CC(C)(C=O)CC=O,-26.7,-30.3
CC(C)(C=O)C=[N+]([O-])O,CC(C)(C=O)C[N+](=O)[O-],-49.1,-48.9